Calculated bond dissociation enthalpies of CSCC(O)=NO (gas phase, 298.15 K, machine-learned potential, ±1.8 kJ/mol)

bond,radicals formed,bond dissociation enthalpy (kJ/mol)
C-S,methyl radical ([CH3]) + ON=C(O)C[S],313.3
C-S,C[S] + [CH2]C(O)=NO,261.5
C-C,[CH2]SC + O[C]=NO,416.1
C-O,CSC[C]=NO + hydroxyl radical ([OH]),470.6
N-O,CSCC(=[N])O + hydroxyl radical ([OH]),280.4
C-H,[CH2]SCC(O)=NO + hydrogen atom ([H]),394.0
C-H,CS[CH]C(O)=NO + hydrogen atom ([H]),362.9
O-H,CSCC([O])=NO + hydrogen atom ([H]),351.7
O-H,CSCC(O)=N[O] + hydrogen atom ([H]),380.1